Bond lengths and angles (calculated, gas phase, atoms numbered as in the SMILES, hydrogens last)

C#CC[C@@H](C#N)CB(O)O

bond: length (Å)
- C1#C2: 1.205
- C2-C3: 1.459
- C3-C4: 1.541
- C4-C5: 1.467
- C5#N6: 1.157
- C4-C7: 1.535
- C7-B8: 1.586
- B8-O9: 1.361
- B8-O10: 1.361

angle: value (degrees)
- C1-C2-C3: 178.6
- C2-C3-C4: 111.4
- C3-C4-C5: 108.9
- C3-C4-C7: 112.7
- C5-C4-C7: 110.2
- C4-C5-N6: 176.7
- C4-C7-B8: 117.1
- C7-B8-O9: 125.4
- C7-B8-O10: 116.8
- O9-B8-O10: 117.8

FC(F)(F)[C@@H]1CCc2ccc(CCc3ccccc3)cc21

bond: length (Å)
- F1-C2: 1.341
- C2-F3: 1.336
- C2-F4: 1.342
- C2-C5: 1.512
- C5-C6: 1.543
- C6-C7: 1.540
- C7-C8: 1.506
- C8:C9: 1.389
- C9:C10: 1.391
- C10:C11: 1.398
- C11-C12: 1.503
- C12-C13: 1.540
- C13-C14: 1.503
- C14:C15: 1.394
- C15:C16: 1.391
- C16:C17: 1.390
- C17:C18: 1.391
- C18:C19: 1.391
- C11:C20: 1.395
- C20:C21: 1.388
- C21-C5: 1.510
- C21:C8: 1.391
- C19:C14: 1.395

angle: value (degrees)
- F1-C2-F3: 107.3
- F1-C2-F4: 106.8
- F1-C2-C5: 112.3
- F3-C2-F4: 107.0
- F3-C2-C5: 111.9
- F4-C2-C5: 111.2
- C2-C5-C6: 111.7
- C2-C5-C21: 111.7
- C6-C5-C21: 103.2
- C5-C6-C7: 105.8
- C6-C7-C8: 103.1
- C7-C8-C9: 129.3
- C7-C8-C21: 111.0
- C9-C8-C21: 119.7